Geometry and vibrations (computed, gas phase, Å, at the energy minimum)

NC[C@H]1C[C@@H]([N+](=O)[O-])OC1=O, C5H8N2O4

Frequencies (harmonic, cm-1): 44, 67, 85, 135, 207, 246, 287, 306, 341, 436, 504, 522, 620, 652, 693, 751, 798, 804, 851, 879, 918, 958, 995, 1036, 1094, 1133, 1150, 1169, 1190, 1218, 1278, 1317, 1338, 1348, 1369, 1385, 1404, 1424, 1489, 1512, 1638, 1674, 1872, 3021, 3084, 3092, 3099, 3152, 3161, 3507, 3601
Zero-point energy: 92.7 kcal/mol
Entropy at 298.15 K (vibrations below 60 cm^-1 counted as 60): 415.3 J/(mol K)
Rotational constants (GHz): 1.654, 1.017, 0.883

19
NC[C@H]1C[C@@H]([N+](=O)[O-])OC1=O
H 2.0373 0.1133 -1.6267
H 0.5132 -1.7616 -1.3364
O -1.2724 2.0719 0.8821
H -2.5046 -0.6886 0.9114
O -0.5507 0.4071 -2.6420
H 2.4150 1.4070 0.5276
O -1.7936 0.1645 -0.7923
N -1.3864 0.9829 1.4021
N 1.5161 1.0480 0.2405
C -1.5962 -0.2433 0.5214
C -0.6552 -0.0283 -1.5398
H 1.0386 1.8000 -0.2410
H 0.2463 -0.9200 1.4335
C -0.3642 -1.1490 0.5655
H -0.6923 -2.1834 0.6227
O -1.3618 0.7394 2.5972
H 2.3911 -0.7886 -0.1516
C 1.6743 -0.1152 -0.6205
C 0.3455 -0.8561 -0.7538

O=S(=O)(N[C@H]1CO[C@]23OCC[C@H]2NCC[C@H]3C1)c1ccccc1, C16H22N2O4S

Frequencies (harmonic, cm-1): 20, 27, 38, 58, 88, 108, 127, 156, 182, 190, 200, 240, 241, 273, 288, 318, 336, 360, 386, 390, 401, 408, 438, 456, 475, 476, 512, 528, 560, 571, 589, 616, 622, 632, 655, 704, 714, 734, 764, 769, 844, 864, 866, 892, 898, 904, 923, 927, 949, 953, 972, 990, 998, 1013, 1016, 1035, 1037, 1045, 1059, 1068, 1095, 1097, 1114, 1120, 1122, 1127, 1140, 1160, 1175, 1177, 1195, 1203, 1205, 1206, 1214, 1231, 1233, 1256, 1265, 1285, 1313, 1324, 1327, 1336, 1343, 1345, 1347, 1355, 1374, 1391, 1399, 1406, 1410, 1419, 1426, 1463, 1478, 1480, 1482, 1491, 1499, 1507, 1511, 1516, 1527, 1631, 1636, 2935, 3006, 3012, 3030, 3032, 3042, 3062, 3067, 3080, 3085, 3087, 3097, 3109, 3131, 3137, 3186, 3195, 3202, 3210, 3215, 3540, 3564
Zero-point energy: 237.7 kcal/mol
Entropy at 298.15 K (vibrations below 60 cm^-1 counted as 60): 593.7 J/(mol K)
Rotational constants (GHz): 0.458, 0.151, 0.127

45
O=S(=O)(N[C@H]1CO[C@]23OCC[C@H]2NCC[C@H]3C1)c1ccccc1
H 0.1933 -0.2235 2.8331
C 1.3131 3.5602 2.3188
O -1.6676 -4.4736 1.3595
H 0.2990 3.2708 -1.7414
H 1.8562 4.5035 2.3019
H 0.5554 3.5960 3.0977
O 1.7288 1.3059 1.6793
H 0.0683 -1.0305 -0.9070
C 0.2541 -0.4874 0.0217
H -1.8233 -0.5393 0.5866
H 2.3412 1.1463 -0.9528
H 2.2818 2.0183 3.5392
C -0.6882 0.1049 2.2752
H 2.0291 3.3243 -2.1039
C -2.3795 -2.4074 -1.7676
H 1.2127 -0.8248 0.4260
C -0.8535 -0.7669 1.0333
H 1.1220 0.9950 -2.2283
N 1.6201 3.5579 -0.0859
H 0.5491 -4.5557 -3.1066
O -3.2725 -2.5962 0.9814
H 3.2571 2.5772 2.1619
H 0.0019 -2.6106 1.5910
O -0.5714 1.4813 1.9434
H -0.0619 -4.6508 -0.6999
C -1.6477 -3.2225 -0.9112
C -2.0372 -2.3607 -3.1154
C 2.2478 2.3625 2.5064
C 0.5302 1.7326 1.0854
C -0.5968 -4.0054 -1.3824
C -0.2632 -3.9515 -2.7292
H -0.7129 -3.0835 -4.6395
N -0.8965 -2.1646 1.4641
H 1.7110 4.5615 -0.1636
C 0.6689 3.2461 0.9754
C -0.9776 -3.1243 -3.5927
H -2.5999 -1.7326 -3.7909
H -1.5644 0.0119 2.9113
H -0.6706 1.3379 -0.5832
C 0.3164 1.0112 -0.2352
H -3.2058 -1.8319 -1.3762
S -1.9875 -3.1921 0.8215
H -0.3176 3.7038 0.8424
C 1.2956 2.9710 -1.3802
C 1.3423 1.4558 -1.2635

O=S(=O)(N[C@H]1CO[C@]23OCC[C@H]2NCC[C@@H]3C1)c1ccccc1, C16H22N2O4S

Frequencies (harmonic, cm-1): 18, 27, 36, 56, 78, 102, 127, 155, 188, 189, 205, 216, 240, 269, 274, 314, 318, 368, 377, 405, 408, 431, 435, 461, 467, 486, 499, 525, 561, 564, 586, 606, 622, 632, 640, 704, 709, 730, 743, 769, 784, 852, 866, 867, 891, 912, 923, 930, 949, 955, 965, 998, 1010, 1014, 1016, 1026, 1044, 1045, 1046, 1059, 1080, 1098, 1101, 1118, 1122, 1138, 1153, 1163, 1176, 1178, 1195, 1196, 1206, 1215, 1219, 1240, 1252, 1253, 1276, 1289, 1314, 1320, 1324, 1333, 1340, 1345, 1349, 1380, 1387, 1388, 1392, 1402, 1403, 1419, 1431, 1467, 1481, 1484, 1490, 1497, 1501, 1511, 1513, 1516, 1536, 1631, 1636, 3011, 3026, 3028, 3030, 3032, 3041, 3056, 3067, 3075, 3082, 3096, 3097, 3113, 3114, 3132, 3187, 3196, 3203, 3210, 3215, 3531, 3574
Zero-point energy: 237.7 kcal/mol
Entropy at 298.15 K (vibrations below 60 cm^-1 counted as 60): 596.7 J/(mol K)
Rotational constants (GHz): 0.452, 0.143, 0.134

45
O=S(=O)(N[C@H]1CO[C@]23OCC[C@H]2NCC[C@@H]3C1)c1ccccc1
H 2.2896 2.5646 0.9523
N -2.2317 1.3093 0.6150
C 3.6568 1.1997 -0.0212
H 1.9269 0.8593 1.2070
O 0.5879 -0.6834 -0.7424
H -4.6429 -3.5043 1.1164
H -1.1953 -1.1885 0.0469
H -1.2997 -0.1873 -1.4183
C -0.8437 0.9299 0.3635
H 1.5480 0.9206 -4.5700
C 2.7011 -0.2851 -1.7167
O -4.3046 1.3940 1.8873
C 1.6939 0.2060 -3.7639
H 2.5518 -1.3592 -1.8430
H -0.6645 2.2906 -1.2694
C -2.8466 -3.5501 2.2942
C 3.0447 0.3044 -3.0769
H -1.1753 -0.8054 3.3968
C -1.9141 -1.4092 2.8903
C -0.7618 -0.3379 -0.4755
H -2.8099 -4.6293 2.3350
H 3.8262 -0.2565 -3.5834
H 4.0138 1.9500 -0.7317
O -2.1019 1.4763 3.0648
H 3.5403 -0.8194 0.0312
H -4.7312 -1.0220 1.0306
H 3.3620 1.3440 -2.9857
C -1.8703 -2.7986 2.9390
C -3.9302 -1.5310 1.5481
S -2.9509 0.9711 2.0368
C 1.3010 0.2954 -1.4624
C -3.8784 -2.9175 1.6049
C 1.3109 1.6366 -0.7230
H -0.3832 0.7524 1.3361
H 4.3702 1.1789 0.8015
H 1.7061 2.3718 -1.4293
O 0.7250 0.4966 -2.7449
C -0.1125 2.0523 -0.3568
N 3.6913 -0.1074 -0.6709
C -2.9406 -0.7881 2.1870
H -1.0772 -3.2913 3.4826
H -0.1018 2.9456 0.2686
H -2.8699 1.2378 -0.1652
C 2.2660 1.5870 0.4652
H 1.5248 -0.8023 -4.1504

O=S(=O)(N[C@H]1CO[C@@]23OCC[C@H]2NCC[C@H]3C1)c1ccccc1, C16H22N2O4S

Frequencies (harmonic, cm-1): 24, 43, 52, 59, 84, 109, 149, 159, 174, 183, 203, 215, 247, 287, 304, 320, 328, 359, 361, 392, 399, 406, 418, 458, 478, 489, 507, 526, 570, 588, 600, 617, 622, 624, 680, 702, 730, 755, 768, 801, 828, 838, 862, 864, 883, 902, 923, 928, 941, 949, 959, 984, 997, 1003, 1013, 1015, 1020, 1040, 1046, 1050, 1067, 1068, 1098, 1120, 1128, 1134, 1149, 1160, 1176, 1187, 1191, 1194, 1198, 1215, 1217, 1242, 1254, 1270, 1275, 1291, 1317, 1324, 1327, 1346, 1347, 1356, 1369, 1380, 1381, 1385, 1392, 1406, 1407, 1414, 1418, 1441, 1480, 1483, 1485, 1494, 1499, 1502, 1505, 1517, 1531, 1633, 1638, 3023, 3027, 3036, 3039, 3040, 3048, 3058, 3060, 3083, 3088, 3099, 3101, 3110, 3119, 3141, 3186, 3196, 3203, 3210, 3215, 3492, 3572
Zero-point energy: 237.9 kcal/mol
Entropy at 298.15 K (vibrations below 60 cm^-1 counted as 60): 592.2 J/(mol K)
Rotational constants (GHz): 0.446, 0.181, 0.151

45
O=S(=O)(N[C@H]1CO[C@@]23OCC[C@H]2NCC[C@H]3C1)c1ccccc1
C 1.2404 -2.5106 3.6641
C -1.1684 1.5100 -0.9516
S 2.9019 -1.6004 -0.4478
C 2.2821 -1.9685 1.1620
H -2.5449 -1.4149 1.1179
C 1.5506 0.5615 -1.3522
C 1.3624 -3.0035 1.3090
H -3.2246 1.2756 -2.7812
H -4.2470 2.3407 -1.8037
H -0.5807 1.9085 1.0401
H -0.4069 -0.9723 0.0600
N 1.6358 -0.9009 -1.2104
H 0.1242 -4.0694 2.6928
H 0.6572 1.9295 -2.7257
C 1.1525 1.2675 -0.0524
H 0.6985 0.2616 -3.3215
H 1.4106 2.3211 -0.1759
H 1.4135 -1.4306 -2.0416
H 1.7503 0.8903 0.7776
C 0.8399 -3.2698 2.5663
H -0.3242 -0.4293 1.7231
H 0.8304 -2.7212 4.6416
H -2.6914 0.2456 1.6689
C -3.2332 1.9785 -1.9508
C 2.7009 -1.2155 2.2508
C 0.5377 0.8823 -2.4402
H 3.4316 -0.4330 2.1067
H 2.5221 0.9455 -1.6715
C -0.3406 1.1703 0.2699
O 3.9462 -0.6382 -0.2867
O -1.0691 2.8475 -1.3526
H 1.0676 -3.5863 0.4479
C 2.1724 -1.4915 3.5086
C -2.6557 1.3265 -0.7057
N -3.0445 -0.0180 -0.3540
C -0.7846 -0.2232 0.7529
H 2.4921 -0.9127 4.3631
H -2.6174 4.0867 -1.8593
O -0.7996 0.6473 -2.0271
H -1.9139 3.1942 -3.2195
H -2.8850 1.9614 0.1562
O 3.1164 -2.8417 -1.1226
C -2.2287 3.1225 -2.1791
C -2.3046 -0.3832 0.8624
H -2.7720 -0.6399 -1.1086